## Conformers (computed, gas phase, atoms numbered as in the SMILES, hydrogens last, ±0.004 eV)

### CCO[C@@H]1C[C@@H](N)C[C@@H](CCCc2ncns2)C1

conformer: shape, energy above the lowest (eV)
1: C1-C2-O3-C4 -85°; C2-O3-C4-C5 -84°; C5-C6-N7-H28 -56°; C8-C9-C10-C11 -64°; C9-C10-C11-C12 -65°; O3 on C4 axial; N7 on C6 equatorial; C10 on C9 equatorial, 0.000
2: C1-C2-O3-C4 173°; C2-O3-C4-C5 -162°; C5-C6-N7-H28 56°; C8-C9-C10-C11 -155°; C9-C10-C11-C12 -164°; O3 on C4 equatorial; N7 on C6 axial; C10 on C9 axial, 0.098
3: C1-C2-O3-C4 180°; C2-O3-C4-C5 -82°; C5-C6-N7-H28 -69°; C8-C9-C10-C11 180°; C9-C10-C11-C12 59°, 0.153
4: C1-C2-O3-C4 176°; C2-O3-C4-C5 49°; C5-C6-N7-H28 -60°; C8-C9-C10-C11 -72°; C9-C10-C11-C12 -90°; O3 on C4 axial; N7 on C6 equatorial; C10 on C9 equatorial, 0.181
5: C1-C2-O3-C4 86°; C2-O3-C4-C5 -153°; C5-C6-N7-H28 49°; C8-C9-C10-C11 -50°; C9-C10-C11-C12 -173°; O3 on C4 equatorial; N7 on C6 axial; C10 on C9 axial, 0.183

### CCO[C@@H]1C[C@@H](N)C[C@H](CCCc2ncns2)C1

1: C1-C2-O3-C4 176°; C2-O3-C4-C5 -163°; C5-C6-N7-H28 -176°; C8-C9-C10-C11 65°; C9-C10-C11-C12 177°; O3 on C4 equatorial; N7 on C6 axial; C10 on C9 equatorial, 0.000
2: C1-C2-O3-C4 -175°; C2-O3-C4-C5 -75°; C5-C6-N7-H28 65°; C8-C9-C10-C11 -176°; C9-C10-C11-C12 -179°; O3 on C4 axial; N7 on C6 equatorial; C10 on C9 axial, 0.038
3: C1-C2-O3-C4 -180°; C2-O3-C4-C5 -164°; C5-C6-N7-H28 65°; C8-C9-C10-C11 76°; C9-C10-C11-C12 -176°; O3 on C4 axial; N7 on C6 equatorial; C10 on C9 axial, 0.055
4: C1-C2-O3-C4 -175°; C2-O3-C4-C5 -76°; C5-C6-N7-H28 -180°; C8-C9-C10-C11 63°; C9-C10-C11-C12 175°; O3 on C4 axial; N7 on C6 equatorial; C10 on C9 axial, 0.073
5: C1-C2-O3-C4 -175°; C2-O3-C4-C5 -78°; C5-C6-N7-H28 -177°; C8-C9-C10-C11 178°; C9-C10-C11-C12 95°; O3 on C4 equatorial; N7 on C6 axial; C10 on C9 equatorial, 0.077

### CCO[C@@H]1C[C@H](N)C[C@H](CCCc2ncns2)C1

1: C1-C2-O3-C4 -176°; C2-O3-C4-C5 -74°; C5-C6-N7-H28 -180°; C8-C9-C10-C11 58°; C9-C10-C11-C12 57°; O3 on C4 equatorial; N7 on C6 equatorial; C10 on C9 equatorial, 0.000
2: C1-C2-O3-C4 85°; C2-O3-C4-C5 -153°; C5-C6-N7-H28 -59°; C8-C9-C10-C11 175°; C9-C10-C11-C12 -175°; O3 on C4 equatorial; N7 on C6 equatorial; C10 on C9 equatorial, 0.077
3: C1-C2-O3-C4 171°; C2-O3-C4-C5 55°; C5-C6-N7-H28 61°; C8-C9-C10-C11 63°; C9-C10-C11-C12 173°; O3 on C4 equatorial; N7 on C6 equatorial; C10 on C9 equatorial, 0.105
4: C1-C2-O3-C4 -177°; C2-O3-C4-C5 -80°; C5-C6-N7-H28 -180°; C8-C9-C10-C11 146°; C9-C10-C11-C12 64°; O3 on C4 equatorial; N7 on C6 equatorial; C10 on C9 equatorial, 0.106
5: C1-C2-O3-C4 83°; C2-O3-C4-C5 -153°; C5-C6-N7-H28 -179°; C8-C9-C10-C11 -64°; C9-C10-C11-C12 178°; O3 on C4 equatorial; N7 on C6 equatorial; C10 on C9 equatorial, 0.108

### CCO[C@@H]1C[C@@H](N)CC[C@@H](C(N)=O)C1

1: C1-C2-O3-C4 -178°; C2-O3-C4-C5 -85°; C5-C6-N7-H24 -173°; C9-C10-C11-N12 34°; C10-C11-N12-H31 172°; hydrogen bond N12-H···N7 2.05 Å, 0.000
2: C1-C2-O3-C4 -171°; C2-O3-C4-C5 -66°; C5-C6-N7-H24 65°; C9-C10-C11-N12 -94°; C10-C11-N12-H31 172°, 0.005
3: C1-C2-O3-C4 179°; C2-O3-C4-C5 -161°; C5-C6-N7-H24 -53°; C9-C10-C11-N12 -92°; C10-C11-N12-H31 6°, 0.010
4: C1-C2-O3-C4 -180°; C2-O3-C4-C5 -69°; C5-C6-N7-H24 178°; C9-C10-C11-N12 -69°; C10-C11-N12-H31 -179°, 0.010
5: C1-C2-O3-C4 79°; C2-O3-C4-C5 -159°; C5-C6-N7-H24 -174°; C9-C10-C11-N12 -73°; C10-C11-N12-H31 8°, 0.032

### CCO[C@@H]1C[C@H](N)CC[C@@H](C(N)=O)C1

1: C1-C2-O3-C4 -179°; C2-O3-C4-C5 -153°; C5-C6-N7-H24 180°; C9-C10-C11-N12 -153°; C10-C11-N12-H31 -173°, 0.000
2: C1-C2-O3-C4 -178°; C2-O3-C4-C5 -154°; C5-C6-N7-H24 -63°; C9-C10-C11-N12 -153°; C10-C11-N12-H31 -174°, 0.033
3: C1-C2-O3-C4 85°; C2-O3-C4-C5 -153°; C5-C6-N7-H24 49°; C9-C10-C11-N12 -62°; C10-C11-N12-H31 -5°, 0.051
4: C1-C2-O3-C4 172°; C2-O3-C4-C5 -166°; C5-C6-N7-H24 29°; C9-C10-C11-N12 -37°; C10-C11-N12-H31 -175°; hydrogen bond N7-H···O3 2.22 Å, 0.057
5: C1-C2-O3-C4 177°; C2-O3-C4-C5 -83°; C5-C6-N7-H24 179°; C9-C10-C11-N12 -67°; C10-C11-N12-H31 -176°, 0.083

### CCO[C@@H]1C[C@@H](NC(=O)n2ncnn2)[C@@H](F)CN1

1: C1-C2-O3-C4 179°; C2-O3-C4-C5 -171°; C5-C6-N7-C8 -156°; C6-N7-C8-O9 5°; N7-C8-N10-N11 2°; O3 on C4 axial; N7 on C6 equatorial; F16 on C15 axial, 0.000
2: C1-C2-O3-C4 85°; C2-O3-C4-C5 -163°; C5-C6-N7-C8 -72°; C6-N7-C8-O9 10°; N7-C8-N10-N11 -176°; O3 on C4 equatorial; N7 on C6 axial; F16 on C15 equatorial, 0.192
3: C1-C2-O3-C4 175°; C2-O3-C4-C5 -173°; C5-C6-N7-C8 -130°; C6-N7-C8-O9 5°; N7-C8-N10-N11 4°, 0.193
4: C1-C2-O3-C4 -176°; C2-O3-C4-C5 -70°; C5-C6-N7-C8 -134°; C6-N7-C8-O9 11°; N7-C8-N10-N11 4°, 0.243
5: C1-C2-O3-C4 -178°; C2-O3-C4-C5 -166°; C5-C6-N7-C8 -157°; C6-N7-C8-O9 4°; N7-C8-N10-N11 -179°, 0.254